# Conformers (computed, isolated molecules, atoms numbered as in the SMILES, hydrogens last, ±0.004 eV)

## CC(=O)N[C@@H]1CNS[C@@H]1O[C@@H]1CNCC[C@H]1OC(F)(F)F

conformer: shape | ΔE (eV)
1: C1-C2-N4-C5 -178°; C2-N4-C5-C6 -85°; S8-C9-O10-C11 90°; C9-O10-C11-C12 -81°; C15-C16-O17-C18 -107°; O10 on C11 equatorial; O17 on C16 equatorial | 0.000
2: C1-C2-N4-C5 -179°; C2-N4-C5-C6 -83°; S8-C9-O10-C11 73°; C9-O10-C11-C12 -106°; C15-C16-O17-C18 -107° | 0.347
3: C1-C2-N4-C5 -170°; C2-N4-C5-C6 -78°; S8-C9-O10-C11 73°; C9-O10-C11-C12 -140°; C15-C16-O17-C18 -114°; hydrogen bond N4-H···O10 1.99 Å | 0.351
4: C1-C2-N4-C5 22°; C2-N4-C5-C6 -164°; S8-C9-O10-C11 63°; C9-O10-C11-C12 -143°; C15-C16-O17-C18 -105°; O10 on C11 equatorial; O17 on C16 equatorial | 0.372

## CC(=O)N[C@@H]1CNS[C@@H]1O[C@H]1CNCC[C@@H]1OC(F)(F)F

1: C1-C2-N4-C5 -169°; C2-N4-C5-C6 -85°; S8-C9-O10-C11 149°; C9-O10-C11-C12 90°; C15-C16-O17-C18 134°; O10 on C11 axial; O17 on C16 axial | 0.000
2: C1-C2-N4-C5 180°; C2-N4-C5-C6 -82°; S8-C9-O10-C11 86°; C9-O10-C11-C12 156°; C15-C16-O17-C18 125° | 0.132
3: C1-C2-N4-C5 15°; C2-N4-C5-C6 -96°; S8-C9-O10-C11 138°; C9-O10-C11-C12 75°; C15-C16-O17-C18 68°; O10 on C11 axial; O17 on C16 axial | 0.173
4: C1-C2-N4-C5 14°; C2-N4-C5-C6 -99°; S8-C9-O10-C11 166°; C9-O10-C11-C12 150°; C15-C16-O17-C18 170°; O10 on C11 axial; O17 on C16 axial | 0.186
5: C1-C2-N4-C5 174°; C2-N4-C5-C6 -81°; S8-C9-O10-C11 48°; C9-O10-C11-C12 56°; C15-C16-O17-C18 170° | 0.215

## CC(=O)N[C@@H]1CNS[C@@H]1O[C@H]1CNCC[C@H]1OC(F)(F)F

1: C1-C2-N4-C5 -171°; C2-N4-C5-C6 -78°; S8-C9-O10-C11 65°; C9-O10-C11-C12 81°; C15-C16-O17-C18 -112°; O10 on C11 equatorial; O17 on C16 axial | 0.000
2: C1-C2-N4-C5 -174°; C2-N4-C5-C6 -78°; S8-C9-O10-C11 150°; C9-O10-C11-C12 91°; C15-C16-O17-C18 -175°; O10 on C11 axial; O17 on C16 equatorial | 0.023
3: C1-C2-N4-C5 -175°; C2-N4-C5-C6 -82°; S8-C9-O10-C11 164°; C9-O10-C11-C12 159°; C15-C16-O17-C18 -117°; O10 on C11 equatorial; O17 on C16 axial | 0.115
4: C1-C2-N4-C5 -170°; C2-N4-C5-C6 -162°; S8-C9-O10-C11 83°; C9-O10-C11-C12 77°; C15-C16-O17-C18 -61°; O10 on C11 axial; O17 on C16 equatorial; hydrogen bond N13-H···O3 2.27 Å | 0.171

## CC(=O)N[C@@H]1CNS[C@H]1O[C@@H]1CNCC[C@@H]1OC(F)(F)F

1: C1-C2-N4-C5 -178°; C2-N4-C5-C6 -82°; S8-C9-O10-C11 -164°; C9-O10-C11-C12 -143°; C15-C16-O17-C18 135°; O10 on C11 axial; O17 on C16 equatorial | 0.000
2: C1-C2-N4-C5 178°; C2-N4-C5-C6 -174°; S8-C9-O10-C11 -73°; C9-O10-C11-C12 -60°; C15-C16-O17-C18 109°; O10 on C11 axial; O17 on C16 equatorial | 0.002
3: C1-C2-N4-C5 180°; C2-N4-C5-C6 -172°; S8-C9-O10-C11 -110°; C9-O10-C11-C12 -159°; C15-C16-O17-C18 66°; O10 on C11 axial; O17 on C16 equatorial | 0.012
4: C1-C2-N4-C5 -174°; C2-N4-C5-C6 -166°; S8-C9-O10-C11 78°; C9-O10-C11-C12 -79°; C15-C16-O17-C18 163°; O10 on C11 axial; O17 on C16 equatorial | 0.319

## CN(C)c1ccccc1OC(F)(F)F

1: C1-N2-C4-C5 -13°; C8-C9-O10-C11 80°; C9-O10-C11-F12 171° | 0.000
2: C1-N2-C4-C5 14°; C8-C9-O10-C11 -105°; C9-O10-C11-F12 -123° | 0.058
3: C1-N2-C4-C5 114°; C8-C9-O10-C11 0°; C9-O10-C11-F12 61° | 0.148

## O=[N+]([O-])[C@@H]1N[C@@H](Cl)C[C@@H]2C[C@H]([C@@H](O)C3CCCCC3)C[C@H]21

1: O1-N2-C4-N5 128°; C10-C11-C12-O13 -61°; C11-C12-O13-H32 -69°; C11-C12-C14-C15 178°; N2 on C4 equatorial; Cl7 on C6 axial; C10 on C9 equatorial; C20 on C21 equatorial; C12 on C14 equatorial | 0.000
2: O1-N2-C4-N5 130°; C10-C11-C12-O13 56°; C11-C12-O13-H32 -60°; C11-C12-C14-C15 -63°; N2 on C4 equatorial; Cl7 on C6 axial; C10 on C9 equatorial; C20 on C21 equatorial; C12 on C14 equatorial | 0.056
3: O1-N2-C4-N5 124°; C10-C11-C12-O13 -179°; C11-C12-O13-H32 -171°; C11-C12-C14-C15 -64°; N2 on C4 equatorial; Cl7 on C6 axial; C10 on C9 equatorial; C20 on C21 equatorial; C12 on C14 equatorial | 0.168
4: O1-N2-C4-N5 36°; C10-C11-C12-O13 -54°; C11-C12-O13-H32 -171°; C11-C12-C14-C15 63°; N2 on C4 equatorial; Cl7 on C6 axial; C10 on C9 equatorial; C20 on C21 equatorial; C12 on C14 equatorial | 0.242
5: O1-N2-C4-N5 -147°; C10-C11-C12-O13 -51°; C11-C12-O13-H32 -166°; C11-C12-C14-C15 -64°; N2 on C4 equatorial; Cl7 on C6 axial; C10 on C9 equatorial; C20 on C21 equatorial; C12 on C14 equatorial | 0.243